Conformers (computed, isolated molecules, atoms numbered as in the SMILES, hydrogens last, ±0.1 kcal/mol)

**CC[C@H]1[C@@H]2[C@H](CC[C@H]2NC)CC[C@H]1C**

{"conformer": "1", "shape": "C1-C2-C3-C4 131°; C7-C8-N9-C10 -62°; C2 on C3 axial; C8 on C4 equatorial; C6 on C5 equatorial; C14 on C13 equatorial", "delta_e_kcal_per_mol": 0.00}
{"conformer": "2", "shape": "C1-C2-C3-C4 137°; C7-C8-N9-C10 -157°; C2 on C3 axial; C8 on C4 equatorial; C6 on C5 equatorial; C14 on C13 equatorial", "delta_e_kcal_per_mol": 0.81}
{"conformer": "3", "shape": "C1-C2-C3-C4 58°; C7-C8-N9-C10 -175°; C2 on C3 axial; C8 on C4 equatorial; C6 on C5 equatorial; C14 on C13 equatorial", "delta_e_kcal_per_mol": 1.68}
{"conformer": "4", "shape": "C1-C2-C3-C4 -66°; C7-C8-N9-C10 -70°; C2 on C3 axial; C8 on C4 equatorial; C6 on C5 equatorial; C14 on C13 equatorial", "delta_e_kcal_per_mol": 1.84}

**CC[C@H]1[C@H](C)CCCC[C@H]1S(C)(=O)=O**

{"conformer": "1", "shape": "C1-C2-C3-C4 73°; C9-C10-S11-C12 -71°", "delta_e_kcal_per_mol": 0.00}
{"conformer": "2", "shape": "C1-C2-C3-C4 75°; C9-C10-S11-C12 63°", "delta_e_kcal_per_mol": 0.69}
{"conformer": "3", "shape": "C1-C2-C3-C4 131°; C9-C10-S11-C12 -66°", "delta_e_kcal_per_mol": 1.11}
{"conformer": "4", "shape": "C1-C2-C3-C4 -69°; C9-C10-S11-C12 -177°", "delta_e_kcal_per_mol": 1.78}

**CC[C@H]1[C@@H](C)CCCC[C@H]1S(C)(=O)=O**

{"conformer": "1", "shape": "C1-C2-C3-C4 122°; C9-C10-S11-C12 -66°", "delta_e_kcal_per_mol": 0.00}
{"conformer": "2", "shape": "C1-C2-C3-C4 99°; C9-C10-S11-C12 67°", "delta_e_kcal_per_mol": 0.09}
{"conformer": "3", "shape": "C1-C2-C3-C4 117°; C9-C10-S11-C12 -173°", "delta_e_kcal_per_mol": 0.44}
{"conformer": "4", "shape": "C1-C2-C3-C4 101°; C9-C10-S11-C12 -175°", "delta_e_kcal_per_mol": 0.91}
{"conformer": "5", "shape": "C1-C2-C3-C4 67°; C9-C10-S11-C12 176°", "delta_e_kcal_per_mol": 1.19}

**CC[C@H]1[C@@H](C)CCCC[C@@H]1S(C)(=O)=O**

{"conformer": "1", "shape": "C1-C2-C3-C4 157°; C9-C10-S11-C12 54°", "delta_e_kcal_per_mol": 0.00}
{"conformer": "2", "shape": "C1-C2-C3-C4 157°; C9-C10-S11-C12 165°", "delta_e_kcal_per_mol": 0.19}
{"conformer": "3", "shape": "C1-C2-C3-C4 157°; C9-C10-S11-C12 -71°", "delta_e_kcal_per_mol": 0.24}
{"conformer": "4", "shape": "C1-C2-C3-C4 167°; C9-C10-S11-C12 74°", "delta_e_kcal_per_mol": 1.28}
{"conformer": "5", "shape": "C1-C2-C3-C4 59°; C9-C10-S11-C12 54°", "delta_e_kcal_per_mol": 1.91}

**CC[C@H]1[C@@H](C)CCCO[C@H]1S(=O)(=O)c1ccco1**

{"conformer": "1", "shape": "C1-C2-C3-C4 107°; O9-C10-S11-O12 57°; C10-S11-C14-C15 113°", "delta_e_kcal_per_mol": 0.00}
{"conformer": "2", "shape": "C1-C2-C3-C4 102°; O9-C10-S11-O12 172°; C10-S11-C14-C15 -86°", "delta_e_kcal_per_mol": 0.53}
{"conformer": "3", "shape": "C1-C2-C3-C4 136°; O9-C10-S11-O12 64°; C10-S11-C14-C15 -99°", "delta_e_kcal_per_mol": 1.95}
{"conformer": "4", "shape": "C1-C2-C3-C4 58°; O9-C10-S11-O12 -166°; C10-S11-C14-C15 -98°", "delta_e_kcal_per_mol": 2.90}
{"conformer": "5", "shape": "C1-C2-C3-C4 163°; O9-C10-S11-O12 61°; C10-S11-C14-C15 -98°", "delta_e_kcal_per_mol": 3.11}

**CC[C@@H]1[C@@H](C)CCCO[C@H]1S(=O)(=O)c1ccco1**

{"conformer": "1", "shape": "C1-C2-C3-C4 69°; O9-C10-S11-O12 76°; C10-S11-C14-C15 113°", "delta_e_kcal_per_mol": 0.00}
{"conformer": "2", "shape": "C1-C2-C3-C4 -77°; O9-C10-S11-O12 -60°; C10-S11-C14-C15 -104°", "delta_e_kcal_per_mol": 0.71}
{"conformer": "3", "shape": "C1-C2-C3-C4 -77°; O9-C10-S11-O12 -171°; C10-S11-C14-C15 111°", "delta_e_kcal_per_mol": 0.74}
{"conformer": "4", "shape": "C1-C2-C3-C4 -91°; O9-C10-S11-O12 -146°; C10-S11-C14-C15 -99°", "delta_e_kcal_per_mol": 1.31}
{"conformer": "5", "shape": "C1-C2-C3-C4 66°; O9-C10-S11-O12 -157°; C10-S11-C14-C15 116°", "delta_e_kcal_per_mol": 1.32}